# Conformers of O=[N+]([O-])C[C@@H](Cl)C(F)F, calculated (isolated molecules, atoms numbered as in the SMILES, hydrogens last, machine-learned potential, ±0.1 kcal/mol)

{"conformer": "1", "shape": "O1-N2-C4-C5 43°; N2-C4-C5-Cl6 67°; C4-C5-C7-F8 -52°", "relative_energy_kcal_per_mol": 0.00}
{"conformer": "2", "shape": "O1-N2-C4-C5 132°; N2-C4-C5-Cl6 -55°; C4-C5-C7-F8 166°", "relative_energy_kcal_per_mol": 0.77}
{"conformer": "3", "shape": "O1-N2-C4-C5 46°; N2-C4-C5-Cl6 63°; C4-C5-C7-F8 55°", "relative_energy_kcal_per_mol": 0.90}
{"conformer": "4", "shape": "O1-N2-C4-C5 139°; N2-C4-C5-Cl6 163°; C4-C5-C7-F8 62°", "relative_energy_kcal_per_mol": 1.32}
{"conformer": "5", "shape": "O1-N2-C4-C5 46°; N2-C4-C5-Cl6 67°; C4-C5-C7-F8 -178°", "relative_energy_kcal_per_mol": 1.93}